# Calculated binding of pairs of molecules (isolated molecules, best geometry found, against the relaxed molecules far apart, ±0.1 kcal/mol)

| pair | binding energy (kcal/mol) | closest contact |
| --- | --- | --- |
| CBr with FF | 1.2 | H···F 3.00 Å |
| c1ccsc1 with c1ccc2[nH]ccc2c1 | 5.1 | C···H 2.49 Å |
| C=CC(=C)SC with Br | 5.5 | S···H 2.26 Å |
| CCCC(=O)Cl with O=c1cccc[nH]1 | 9.3 | O···H 2.05 Å |

7
CBr and FF, binding energy 1.2 kcal/mol
C 0.73 -0.56 0.61
Br -0.28 0.62 1.76
H 1.21 0.05 -0.14
H 0.02 -1.25 0.15
H 1.45 -1.08 1.22
F -1.71 1.11 -2.49
F -1.43 1.10 -1.10

25
c1ccsc1 and c1ccc2[nH]ccc2c1, binding energy 5.1 kcal/mol
C 2.93 -1.17 1.38
C 2.94 0.22 1.10
C 2.29 0.95 2.05
S 1.65 -0.04 3.29
C 2.26 -1.46 2.54
H 3.39 -1.92 0.76
H 3.41 0.66 0.23
H 2.14 2.02 2.08
H 2.10 -2.42 3.00
C -2.42 1.83 -2.12
C -1.32 2.35 -1.43
C -0.51 1.53 -0.65
C -0.85 0.18 -0.58
N -0.25 -0.85 0.10
C -0.94 -2.01 -0.14
C -2.00 -1.76 -0.97
C -1.96 -0.36 -1.27
C -2.75 0.49 -2.06
H -3.03 2.50 -2.72
H -1.09 3.40 -1.50
H 0.34 1.92 -0.11
H 0.59 -0.78 0.65
H -0.62 -2.94 0.31
H -2.71 -2.48 -1.33
H -3.61 0.11 -2.60

16
C=CC(=C)SC and Br, binding energy 5.5 kcal/mol
C 1.87 -1.06 1.22
C 1.38 0.17 1.11
C 0.57 0.68 -0.00
C 0.31 1.99 -0.13
S -0.00 -0.45 -1.25
C -1.20 -1.41 -0.29
H 2.47 -1.35 2.07
H 1.70 -1.81 0.45
H 1.59 0.90 1.89
H 0.70 2.69 0.58
H -0.29 2.37 -0.95
H -2.00 -0.76 0.07
H -1.61 -2.15 -0.97
H -0.71 -1.91 0.54
Br -3.02 1.38 -2.29
H -1.75 0.73 -2.03